Fish of single atoms of C, C15, computed:

Start (Å):
C (3.76, -0.06, -0.05); C (2.55, 0.46, 0.04); C (1.41, 1.23, -0.06); C (0.23, 1.72, -0.03); C (-0.77, 1.05, 0.04); C (-1.81, 0.25, 0.02); C (-2.72, -0.65, 0.09); C (-3.58, -1.40, 0.00); C (-3.71, -0.07, 0.03); C (-3.76, 1.21, -0.05); C (-2.71, 0.63, 0.03); C (-0.84, -1.26, 0.11); C (0.24, -1.72, -0.02); C (1.29, -1.14, -0.01); C (2.49, -0.60, -0.02)

Relaxed: C15
Energy released: 38.4 eV, ±2%

Relaxed positions (Å):
C 3.51 -0.67 0.02
C 2.83 0.49 0.02
C 1.98 1.42 0.01
C 0.64 1.50 0.01
C -0.59 1.42 0.01
C -1.90 0.96 -0.00
C -2.14 -0.53 0.01
C -3.49 -0.91 0.00
C -4.44 -0.08 -0.02
C -4.23 1.25 -0.04
C -3.07 1.74 -0.03
C -1.04 -1.37 0.03
C 0.10 -1.84 0.03
C 1.40 -2.18 0.03
C 2.50 -1.56 0.03

Snake of single atoms of B and N, B6N6:

Start (Å):
N -0.03 0.07 0.07
B 0.75 1.40 -0.06
N 1.95 2.02 0.10
B 3.01 1.12 0.04
N 3.90 -0.25 0.11
B 4.87 -1.38 -0.00
N 6.02 -2.02 -0.04
B 7.12 -0.90 0.01
N 7.86 0.51 0.07
B 8.65 1.67 -0.02
N 10.01 1.91 0.05
B 10.96 0.70 -0.07

Relaxed: B6N6
Energy released: 1122 kJ/mol, ±2%

Star of single atoms of Cl, Na and O, Na7Cl7O7:

Start (Å):
O (0.03, 7.90, -0.04); Na (-0.73, 5.73, -0.03); Cl (-1.39, 3.54, -0.06); O (-2.05, 1.39, 0.07); Na (-2.77, -0.52, -0.05); Cl (-3.62, -2.88, 0.02); O (-4.29, -5.10, 0.12); Na (-2.03, -4.55, -0.12); Cl (-0.32, -3.25, -0.03); O (1.62, -1.87, -0.02); Na (3.42, -0.56, -0.11); Cl (5.29, 0.85, -0.03); O (7.19, 2.21, 0.04); Na (3.48, 2.45, -0.07); Cl (1.17, 2.44, -0.02); O (-3.40, 2.46, 0.03); Na (-5.78, 2.51, 0.03); Cl (-5.37, 0.89, -0.01); O (2.05, -4.65, -0.05); Na (3.88, -5.86, 0.07); Cl (3.42, -3.08, 0.04)

Relaxed: Na7Cl7O5 and O2 (oxygen)
Energy released: 1711 kJ/mol, ±2%

Relaxed positions (Å):
O (-2.48, 3.99, 0.22); Na (-0.75, 2.51, -0.52); Cl (-2.59, 3.47, -2.13); O (-1.51, 1.11, 2.97); Na (-3.23, -0.78, 0.70); Cl (-2.98, -3.35, 0.82); O (-1.60, -5.21, -0.04); Na (-0.55, -3.02, -0.06); Cl (-0.68, -0.24, -0.28); O (0.90, -1.46, 1.25); Na (2.03, 0.20, -0.11); Cl (4.56, 0.10, -0.94); O (6.33, 1.73, -0.29); Na (4.25, 2.67, -0.89); Cl (1.82, 2.84, -0.17); O (-1.25, 2.13, 2.37); Na (-4.60, 3.26, -0.52); Cl (-4.65, 1.30, 1.01); O (1.35, -3.67, -1.01); Na (2.87, -5.06, -1.51); Cl (2.54, -2.47, -1.08)

Heated to 2200 K, 1.5 ps at each temperature: Na7Cl7O4, O2 (oxygen) and O

Tree of single atoms of Be and O, Be6O6:

Start (Å):
O (0.06, 0.00, 0.05); Be (0.02, 1.49, -0.02); O (-0.06, 2.97, -0.07); Be (-0.07, 4.39, 0.08); O (0.05, 5.81, -0.03); Be (-0.00, 7.22, 0.02); O (-3.11, 3.04, -0.05); Be (-1.56, 2.65, -0.00); O (1.69, 2.66, -0.05); Be (3.12, 3.19, -0.06); O (-2.01, 5.80, -0.06); Be (2.06, 5.73, 0.10)

Relaxed: Be6O6
Energy released: 1688 kJ/mol, ±2%